Geometry (calculated, isolated molecules, Å, at the energy minimum)

13
C5H2F4N2
H -1.44 1.16 1.11
N -0.10 2.03 -0.19
F -2.02 -1.30 1.22
F -0.08 -1.76 2.02
N 1.41 0.60 -1.36
C -0.16 -0.31 0.18
C -0.74 -1.50 0.89
C 0.88 1.76 -1.03
H 1.28 -1.42 -0.98
F 1.40 2.80 -1.64
C -0.63 0.97 0.42
C 0.87 -0.45 -0.74
F -0.68 -2.60 0.13
SMILES: Fc1ncc(C(F)(F)F)cn1

23
C6H14N2O
H -0.36 1.88 -1.96
H -1.13 -1.97 1.44
C 2.09 0.79 0.39
N 0.07 1.02 -2.28
H -1.99 -1.13 -0.66
H 2.48 0.04 1.08
H -0.37 -0.99 -2.51
C 0.60 0.82 0.49
H -1.49 -0.30 1.91
H 2.36 0.48 -0.62
C -0.69 -0.98 1.59
H 0.06 -1.66 3.37
H 0.54 -1.22 -0.15
C -0.88 -0.09 -2.16
H 0.61 -0.20 2.96
N 0.38 -1.11 2.58
C -0.15 -0.48 0.25
H 2.51 1.76 0.61
C -1.32 -0.27 -0.72
H 0.34 1.16 -3.24
H -1.88 0.60 -0.39
O -0.01 1.82 0.84
H -1.77 0.04 -2.79
SMILES: CC(=O)[C@@H](CN)CCN